Deprotonation enthalpies (calculated, gas phase, 298.15 K, ±1.9 kJ/mol)

N#CCNCN:

ion formed: atom | deprotonation enthalpy (kJ/mol)
N#C[CH-]NCN: C | 1547
N#CC[N-]CN: N | 1558
N#CCNC[NH-]: N | 1594

CC1CCN(CCO)C1:

CC1CCN(CC[O-])C1: O | 1574